**Calculated isomers (gas phase, 298.15 K)**

**C7H10O4 (±0.2 kcal/mol)**

| isomer | relative enthalpy (kcal/mol) |
| --- | --- |
| C=C(O)CO/C=C\C(=O)OC | 2.4 |
| C=C(O)CO/C=C/C(=O)OC | 0.0 |

**C8H10S (±0.4 kcal/mol)**

| isomer | relative enthalpy (kcal/mol) |
| --- | --- |
| C#C[C@@H](C=C)S/C=C\C | 73.8 |
| CC#C/C=C\[C@@H]1C[C@@H]1S | 70.3 |
| CSC1C=CC=CC=C1 | 35.3 |
| C=Cc1cc(CC)cs1 | 16.1 |
| CSCc1ccccc1 | 3.4 |
| Cc1ccc(CS)cc1 | 0.5 |
| CCc1ccccc1S | 0.2 |
| c1cc2c(s1)CCCC2 | 0.0 |

**C10H7ClF3NO (±0.7 kcal/mol)**

| isomer | relative enthalpy (kcal/mol) |
| --- | --- |
| O=C(Cc1ccc(Cl)cc1)/N=C/C(F)(F)F | 8.0 |
| N#C[C@@H](Cc1ccc(Cl)cc1)OC(F)(F)F | 4.7 |
| N#Cc1ccc([C@@H](Cl)COC(F)(F)F)cc1 | 0.0 |

**C9H14O3 (±0.2 kcal/mol)**

| isomer | relative enthalpy (kcal/mol) |
| --- | --- |
| CC(C)[C@@H]1C(=O)OC[C@@H]1[C@@H]1CO1 | 1.3 |
| CC(C)[C@@H]1C(=O)OC[C@@H]1[C@H]1CO1 | 1.2 |
| CC(C)[C@@H]1C(=O)OC[C@H]1[C@@H]1CO1 | 0.2 |
| CC(C)[C@@H]1C(=O)OC[C@H]1[C@H]1CO1 | 0.0 |

**C7H9ClS (±0.19 kcal/mol)**

| isomer | relative enthalpy (kcal/mol) |
| --- | --- |
| S/C=C/C=C\C=C/CCl | 3.0 |
| S/C=C/C=C\C=C\CCl | 1.5 |
| S/C=C/C=C/C=C\CCl | 1.4 |
| S/C=C/C=C/C=C/CCl | 0.0 |

**C7H16N2O3S (±0.2 kcal/mol)**

| isomer | relative enthalpy (kcal/mol) |
| --- | --- |
| CN[C@H]1CC[C@@](O)(S(N)(=O)=O)CC1 | 0.1 |
| CN[C@H]1CC[C@](O)(S(N)(=O)=O)CC1 | 0.0 |

**C9H9ClSi (±0.5 kcal/mol)**

| isomer | relative enthalpy (kcal/mol) |
| --- | --- |
| [SiH3]C1=C[C@@H]1c1ccc(Cl)cc1 | 19.1 |
| [SiH3]C=C=Cc1ccc(Cl)cc1 | 0.5 |
| [SiH3]C#CCc1ccc(Cl)cc1 | 0.0 |

**C10H14N2O (±0.6 kcal/mol)**

| isomer | relative enthalpy (kcal/mol) |
| --- | --- |
| COCc1ccnc(C2CCC2)n1 | 46.4 |
| CC(=O)Cc1cc(C2CCC2)[nH]n1 | 42.0 |
| CC(=O)Cc1cc(C2CCC2)n[nH]1 | 41.7 |
| OCCc1nccc(C2CCC2)n1 | 33.1 |
| CC(=O)c1cccc(CN)c1CN | 18.4 |
| CC(=O)Nc1cccc(N(C)C)c1 | 12.8 |
| CC(=O)Nc1ccccc1N(C)C | 12.4 |
| CC(=O)Cc1nccc(C(C)C)n1 | 11.2 |
| CC(=O)Cc1ccnc(C(C)C)n1 | 11.1 |
| CC(C)(C)c1cnccc1C(N)=O | 5.4 |
| CC(=O)Nc1cncc(C(C)C)c1 | 3.5 |
| CC(C)(C)c1cncc(C(N)=O)c1 | 0.0 |